**Geometry, calculated (gas phase, Å, at the energy minimum)**

28
C10H16S2
C 2.169 -1.510 -1.953
C 0.792 0.540 0.588
H -2.690 0.100 -1.608
S -0.679 -1.932 -1.204
C 1.041 -1.514 -0.904
H -2.231 -1.240 0.429
H -2.483 2.320 2.352
H 1.399 -2.040 -0.016
C -2.050 0.470 -0.809
C -1.235 0.575 2.117
C -0.462 -0.232 1.065
C 1.267 -0.017 -0.735
H -0.538 0.877 2.904
H 3.367 -0.547 -0.385
C -1.919 1.819 1.566
H 2.798 -2.393 -2.026
H 0.582 1.608 0.503
C 2.718 -0.257 -1.212
S -3.126 1.443 0.274
H -1.294 1.114 -1.260
H -1.195 2.536 1.179
H 1.786 -1.241 -2.937
C -1.419 -0.692 -0.053
H -1.991 -0.064 2.577
H -0.112 -1.143 1.556
H 0.741 0.470 -1.560
H 1.562 0.433 1.356
H 3.200 0.518 -1.802

Structure: C1C[C@@H]2C[C@H]3CC[C@@H]3S[C@@H]2CS1

34
C12H21N
C -1.710 -0.686 0.267
C -0.102 -1.284 1.964
C -1.948 -2.162 0.584
H 0.450 2.587 0.070
H 0.863 -1.110 1.493
H -1.247 -0.839 -1.831
H -2.649 -0.165 0.055
H -1.869 -0.128 2.320
C 2.503 1.240 -0.862
H 0.115 1.472 2.324
C -1.078 -0.166 1.564
H 0.135 -1.084 -0.771
H 0.056 -1.304 3.042
H 3.495 0.817 -0.707
H 2.096 1.141 1.132
C -0.384 0.984 -1.072
H -2.063 -2.768 -0.317
H -1.312 1.561 -1.165
H -2.867 -2.264 1.164
C -0.767 -0.484 -0.915
H -1.044 -3.250 2.249
H -1.311 1.958 1.433
H 2.505 1.007 -3.000
H 1.880 -0.379 -2.114
H -0.015 -3.150 0.839
N 1.655 0.864 0.264
C 0.337 1.494 0.180
H -0.005 0.822 -3.193
C 0.472 1.252 -2.310
C 1.890 0.712 -2.149
C -0.734 -2.592 1.437
H 0.527 2.333 -2.472
H 2.612 2.334 -0.943
C -0.488 1.238 1.440

Structure: C1C[C@@H]2C[C@@H]3CCCN[C@@H]3C[C@@H]2C1

34
C12H21N
H 0.149 3.072 3.175
H 0.579 0.098 -2.553
H -1.597 -1.213 -2.913
H 2.462 2.173 1.806
H -2.298 -0.255 0.590
C -1.222 -0.226 0.393
C -1.593 -1.406 -1.836
H 1.295 -1.502 -0.238
H -0.423 0.135 3.006
H -1.200 -3.505 -2.168
H -2.635 -1.531 -1.533
H 1.264 -3.344 -1.677
C 0.922 1.028 0.742
H 2.250 1.077 -0.976
C 0.672 -2.460 -1.914
C 1.393 2.196 1.602
C -0.986 -0.196 -1.122
N 1.264 -1.313 -1.232
C 0.512 -0.080 -1.474
H 0.771 2.028 -1.136
H 0.772 -2.286 -2.990
H 1.181 3.131 1.077
C 0.535 2.095 2.889
H -0.884 -2.974 -0.526
C -0.616 1.112 2.557
H -1.477 0.707 -1.503
H 1.126 1.732 3.728
H -1.014 1.888 0.599
C 1.182 1.090 -0.751
C -0.798 -2.681 -1.575
C -0.573 0.982 1.038
H -1.581 1.455 2.928
H 1.364 0.109 1.153
H -0.799 -1.134 0.834

Structure: C1C[C@@H]2C[C@@H]3CCCN[C@@H]3C[C@H]2C1

34
C12H21N
C -0.233 -1.802 1.839
H -0.806 1.560 -0.919
C -0.098 0.723 -0.950
H -2.639 -2.565 -0.393
C 0.755 0.851 -2.207
H 2.259 2.166 -3.040
C -0.952 -0.460 1.613
H 0.119 0.825 -3.095
H -1.487 -0.686 -1.807
H -2.567 0.043 0.244
C -1.761 -0.691 0.330
H 0.747 -1.794 1.362
H 2.020 2.234 1.109
H 1.492 -0.002 0.265
H -3.156 -2.070 1.213
C -1.139 -2.877 1.193
C 1.591 2.125 -2.178
H 0.604 0.791 2.436
H 0.935 2.996 -2.223
C -0.052 0.769 1.559
C 2.402 2.195 -0.894
H -0.585 -3.446 0.447
C 0.783 0.845 0.290
C -2.302 -2.105 0.536
H -0.663 1.674 1.598
H -1.506 -3.594 1.925
H -1.666 -0.324 2.431
H 1.419 -0.018 -2.267
C -0.874 -0.586 -0.908
H -0.065 -1.984 2.900
H -0.162 -1.419 -0.927
H 2.950 3.135 -0.838
N 1.499 2.115 0.249
H 3.138 1.375 -0.894

Structure: C1C[C@@H]2C[C@@H]3CCCN[C@H]3C[C@@H]2C1

25
C9H15N
H 1.173 -1.905 0.306
H 1.260 -0.284 1.483
C 1.234 1.622 0.780
H -1.313 1.036 -2.811
C -0.636 -0.224 2.227
H -0.627 -0.591 -2.823
C -0.668 0.348 -2.268
C -0.659 -1.654 1.541
H -0.315 -2.226 -0.587
H -1.811 -0.726 -0.919
C -0.020 -0.080 -0.092
C 0.789 0.946 -2.116
H 0.907 1.843 -2.721
C 0.413 0.386 1.318
H -1.605 0.265 2.138
C 0.141 -1.586 0.169
H 0.922 2.636 1.016
H 2.289 1.507 1.021
C 0.692 1.171 -0.621
H 1.548 0.220 -2.403
N -1.258 0.123 -0.880
H -1.687 -1.959 1.347
H -0.221 -2.401 2.201
H -0.181 1.826 -0.589
H -0.368 -0.293 3.280

Structure: C1C[C@@H]2C[C@H]3CCN[C@]23C1

24
C9H14O
C -0.741 -1.254 0.540
H 1.056 -2.607 0.160
C 1.323 1.992 0.492
C 0.004 1.469 1.173
C -1.721 -0.333 -1.389
H -2.860 -0.964 0.348
C -0.218 0.200 0.380
C 1.184 -0.353 0.242
H 1.535 -0.510 1.268
H -2.600 0.219 -1.721
C 1.953 0.815 -0.340
C -2.023 -1.314 -0.259
H -0.806 -1.626 1.560
H 3.033 0.762 -0.212
H -2.258 -2.309 -0.635
H 1.730 0.941 -1.397
H 0.178 1.242 2.224
C 0.571 -1.704 -0.202
H -0.811 2.184 1.093
H -1.295 -0.848 -2.253
H 0.416 -1.783 -1.276
H 1.099 2.834 -0.159
O -0.774 0.605 -0.885
H 2.024 2.343 1.248

Structure: C1C[C@@H]2C[C@@H]3CCO[C@]23C1